**Computed conformers (isolated molecules, atoms numbered as in the SMILES, hydrogens last, machine-learned potential, ±0.1 kcal/mol)**

**CSC=C=CS**

conformer  shape                               relative energy (kcal/mol)
1          C1-S2-C3-C4 -1°; C4-C5-S6-H12 2°    0.00
2          C1-S2-C3-C4 2°; C4-C5-S6-H12 -171°  0.55
3          C1-S2-C3-C4 2°; C4-C5-S6-H12 175°   0.56
4          C1-S2-C3-C4 156°; C4-C5-S6-H12 3°   2.73
5          C1-S2-C3-C4 -168°; C4-C5-S6-H12 1°  2.80

**NCNC(=O)OCCO**

conformer  shape                                                                                                                        relative energy (kcal/mol)
1          H10-N1-C2-N3 -166°; N1-C2-N3-C4 -75°; C2-N3-C4-O5 -11°; N3-C4-O6-C7 -175°; C4-O6-C7-C8 -75°; hydrogen bond O9-H···O5 1.89 Å  0.00
2          H10-N1-C2-N3 -62°; N1-C2-N3-C4 67°; C2-N3-C4-O5 6°; N3-C4-O6-C7 180°; C4-O6-C7-C8 -179°                                      0.03
3          H10-N1-C2-N3 58°; N1-C2-N3-C4 71°; C2-N3-C4-O5 -174°; N3-C4-O6-C7 -176°; C4-O6-C7-C8 -75°; hydrogen bond O9-H···O5 1.88 Å    0.32
4          H10-N1-C2-N3 -166°; N1-C2-N3-C4 -73°; C2-N3-C4-O5 -14°; N3-C4-O6-C7 178°; C4-O6-C7-C8 -178°                                  1.06
5          H10-N1-C2-N3 -166°; N1-C2-N3-C4 -76°; C2-N3-C4-O5 -15°; N3-C4-O6-C7 178°; C4-O6-C7-C8 86°                                    1.20

**Cc1ccc(CC=C=CC(C)C)cc1**

conformer  shape                                                    relative energy (kcal/mol)
1          C4-C5-C6-C7 -86°; C5-C6-C7-C8 8°; C8-C9-C10-C11 116°     0.00
2          C4-C5-C6-C7 91°; C5-C6-C7-C8 9°; C8-C9-C10-C11 113°      0.46
3          C4-C5-C6-C7 93°; C5-C6-C7-C8 115°; C8-C9-C10-C11 -2°     1.14
4          C4-C5-C6-C7 88°; C5-C6-C7-C8 115°; C8-C9-C10-C11 0°      1.17
5          C4-C5-C6-C7 66°; C5-C6-C7-C8 -116°; C8-C9-C10-C11 -117°  1.60

**SBC[C@@H]1CO1**

conformer  shape                                                   relative energy (kcal/mol)
1          H7-S1-B2-C3 0°; S1-B2-C3-C4 8°; B2-C3-C4-C5 -89°        0.00
2          H7-S1-B2-C3 178°; S1-B2-C3-C4 134°; B2-C3-C4-C5 -97°    0.74
3          H7-S1-B2-C3 3°; S1-B2-C3-C4 -142°; B2-C3-C4-C5 144°     0.83
4          H7-S1-B2-C3 -178°; S1-B2-C3-C4 -137°; B2-C3-C4-C5 -87°  1.10

**CCO[C@@]1(O)[C@](C)(/C=N/O)[C@H](Cl)C[C@H](B(O)O)[C@@]1(O)OC**

conformer  shape                                                                                                                                                                                                                                                                                                                                                            relative energy (kcal/mol)
1          C1-C2-O3-C4 -177°; C2-O3-C4-O5 33°; O3-C4-O5-H27 149°; C4-C6-C8-N9 68°; C8-N9-O10-H32 -177°; O3 on C4 axial; O5 on C4 equatorial; C7 on C6 equatorial; C8 on C6 axial; Cl12 on C11 equatorial; B15 on C14 equatorial; O19 on C18 axial; O20 on C18 equatorial; hydrogen bond O5-H···N9 1.97 Å; hydrogen bond O19-H···O16 1.96 Å                                  0.00
2          C1-C2-O3-C4 88°; C2-O3-C4-O5 -12°; O3-C4-O5-H27 127°; C4-C6-C8-N9 71°; C8-N9-O10-H32 -174°; O3 on C4 axial; O5 on C4 equatorial; C7 on C6 equatorial; C8 on C6 axial; Cl12 on C11 equatorial; B15 on C14 equatorial; O19 on C18 axial; O20 on C18 equatorial; hydrogen bond O5-H···N9 1.97 Å; hydrogen bond O16-H···O20 1.92 Å; hydrogen bond O19-H···O5 2.27 Å  0.26
3          C1-C2-O3-C4 171°; C2-O3-C4-O5 24°; O3-C4-O5-H27 123°; C4-C6-C8-N9 69°; C8-N9-O10-H32 -1°; O3 on C4 axial; O5 on C4 equatorial; C7 on C6 equatorial; C8 on C6 axial; Cl12 on C11 equatorial; B15 on C14 equatorial; O19 on C18 axial; O20 on C18 equatorial; hydrogen bond O5-H···N9 1.96 Å; hydrogen bond O17-H···O20 1.92 Å; hydrogen bond O19-H···O5 2.23 Å    1.88
4          C1-C2-O3-C4 -154°; C2-O3-C4-O5 37°; O3-C4-O5-H27 -94°; C4-C6-C8-N9 -130°; C8-N9-O10-H32 177°; O3 on C4 axial; O5 on C4 equatorial; C7 on C6 equatorial; C8 on C6 axial; Cl12 on C11 equatorial; B15 on C14 equatorial; O19 on C18 axial; O20 on C18 equatorial; hydrogen bond O5-H···O20 2.17 Å; hydrogen bond O19-H···O17 1.95 Å                                5.24
5          C1-C2-O3-C4 163°; C2-O3-C4-O5 -52°; O3-C4-O5-H27 -88°; C4-C6-C8-N9 139°; C8-N9-O10-H32 -179°; O3 on C4 equatorial; O5 on C4 axial; C7 on C6 axial; C8 on C6 equatorial; Cl12 on C11 axial; B15 on C14 axial; O19 on C18 equatorial; O20 on C18 axial; hydrogen bond O5-H···O16 2.08 Å; hydrogen bond O5-H···O19 2.18 Å                                           7.70

**C=C[C@@H](O)[C@@H](O)CS(C)(=O)=O**

conformer  shape                                                                                                                                                         relative energy (kcal/mol)
1          C1-C2-C3-O4 -2°; C2-C3-O4-H16 177°; C2-C3-C5-O6 176°; C3-C5-O6-H18 171°; C3-C5-C7-S8 175°; hydrogen bond O6-H···O10 1.94 Å                                    0.00
2          C1-C2-C3-O4 145°; C2-C3-O4-H16 173°; C2-C3-C5-O6 -179°; C3-C5-O6-H18 169°; C3-C5-C7-S8 177°; hydrogen bond O4-H···O6 2.23 Å; hydrogen bond O6-H···O10 1.93 Å  0.88
3          C1-C2-C3-O4 -145°; C2-C3-O4-H16 -178°; C2-C3-C5-O6 176°; C3-C5-O6-H18 175°; C3-C5-C7-S8 167°; hydrogen bond O6-H···O10 2.03 Å                                 1.09
4          C1-C2-C3-O4 139°; C2-C3-O4-H16 -155°; C2-C3-C5-O6 70°; C3-C5-O6-H18 -53°; C3-C5-C7-S8 -49°; hydrogen bond O4-H···O10 2.03 Å                                   1.29
5          C1-C2-C3-O4 120°; C2-C3-O4-H16 77°; C2-C3-C5-O6 -66°; C3-C5-O6-H18 178°; C3-C5-C7-S8 171°; hydrogen bond O4-H···O6 2.20 Å; hydrogen bond O6-H···O10 1.98 Å    1.67